Calculated proton affinities (isolated molecules, 298.15 K, ±0.5 kcal/mol)

CC(=O)NCCCCCN(C)C:

ion formed: atom; proton affinity (kcal/mol)
CC(=O)NCCCCC[NH+](C)C: N; 247.0
CC(=[OH+])NCCCCCN(C)C: O; 229.3

CC(=O)NCCCCCS:

CC(=[OH+])NCCCCCS: O; 222.0

CC(=O)OCCCCCC(=O)O:

CC(=O)OCCCCCC(O)=[OH+]: O; 213.1
CC(=[OH+])OCCCCCC(=O)O: O; 207.9

CC(=O)OCCCCCC=O:

CC(=[OH+])OCCCCCC=O: O; 213.2
CC(=O)[OH+]CCCCCC=O: O; 203.4

CC(=O)OCCCCCCc1ccccc1:

CC(=[OH+])OCCCCCCc1ccccc1: O; 210.7
CC(=O)[OH+]CCCCCCc1ccccc1: O; 193.2

CC(=O)OCCCCCN(C)C:

CC(=O)OCCCCC[NH+](C)C: N; 236.5

CC(=O)OCCCCCOC(C)=O:

CC(=O)OCCCCCOC(C)=[OH+]: O; 213.4

CC(=O)OCCCCC[N+](=O)[O-]:

CC(=[OH+])OCCCCC[N+](=O)[O-]: O; 210.4
CC(=O)[OH+]CCCCC[N+](=O)[O-]: O; 194.7

CC(C)(C)CCCCCC#N:

CC(C)(C)CCCCCC#[NH+]: N; 193.4

CC(C)(C)CCCCCC(=O)O:

CC(C)(C)CCCCCC(O)=[OH+]: O; 195.0